Effects of one substituent (computed, isolated molecules, 298.15 K, ±2 kJ/mol):

Bond dissociation enthalpy:

substituent: molecule; product; bond dissociation enthalpy (kJ/mol)
- H: CC(=O)C1C=CC1; CC(=O)C1[C]=CC1 + [H]; 467
- 2-oxopropyl: CC(=O)CC1=CC(C(C)=O)C1; CC(=O)CC1=[C]C(C(C)=O)C1 + [H]; 467
- 4-methylphenyl: CC(=O)C1C=C(c2ccc(C)cc2)C1; CC(=O)C1[C]=C(c2ccc(C)cc2)C1 + [H]; 468
- acetyl: CC(=O)C1=CC(C(C)=O)C1; CC(=O)C1=[C]C(C(C)=O)C1 + [H]; 468
- cyclopropyl: CC(=O)C1C=C(C2CC2)C1; CC(=O)C1[C]=C(C2CC2)C1 + [H]; 468
- carboxymethyl: CC(=O)C1C=C(CC(=O)O)C1; CC(=O)C1[C]=C(CC(=O)O)C1 + [H]; 468
- cyano: CC(=O)C1C=C(C#N)C1; CC(=O)C1[C]=C(C#N)C1 + [H]; 473
- fluoro: CC(=O)C1C=C(F)C1; CC(=O)C1[C]=C(F)C1 + [H]; 484

substituent: molecule; product; bond dissociation enthalpy (kJ/mol)
- cyclopropyl: C#CCCCCC1CC1; C#C[CH]CCCC1CC1 + [H]; 371
- chloro: C#CCCCCCl; C#C[CH]CCCCl + [H]; 372
- isopropyl: C#CCCCCC(C)C; C#C[CH]CCCC(C)C + [H]; 372
- fluoro: C#CCCCCF; C#C[CH]CCCF + [H]; 372
- carbamoyl: C#CCCCCC(N)=O; C#C[CH]CCCC(N)=O + [H]; 374
- H: C#CCCCC; C#C[CH]CCC + [H]; 374
- benzyl: C#CCCCCCc1ccccc1; C#C[CH]CCCCc1ccccc1 + [H]; 374
- formyl: C#CCCCCC=O; C#C[CH]CCCC=O + [H]; 375

Proton affinity:

substituent: molecule; product; proton affinity (kJ/mol)
- bromo: CC(C)CC(=O)CBr; CC(C)CC(=[OH+])CBr; 827
- mercapto: CC(C)CC(=O)CS; CC(C)CC(=[OH+])CS; 835
- methylsulfonyl: CC(C)CC(=O)CS(C)(=O)=O; CC(C)CC(=[OH+])CS(C)(=O)=O; 838
- methyl: CCC(=O)CC(C)C; CCC(=[OH+])CC(C)C; 842
- ethynyl: C#CCC(=O)CC(C)C; C#CCC(=[OH+])CC(C)C; 844
- 4-chlorophenyl: CC(C)CC(=O)Cc1ccc(Cl)cc1; CC(C)CC(=[OH+])Cc1ccc(Cl)cc1; 855
- methoxy: COCC(=O)CC(C)C; COCC(=[OH+])CC(C)C; 866
- azidocarbonyl: CC(C)CC(=O)CC(=O)N=[N+]=[N-]; CC(C)CC(=[OH+])CC(=O)N=[N+]=[N-]; 872